# Enthalpies of isomers, calculated (isolated molecules, 298.15 K)

## C6H7NO (±1.5 kJ/mol)

isomer: enthalpy above the lowest of these (kJ/mol)
- c1cc(C2CC2)no1: 236
- C=CCc1ccon1: 214
- C=CCc1ccno1: 211
- C=C(C)c1ccon1: 193
- C=C(C)c1ccno1: 189
- c1ncc(C2CC2)o1: 141
- C=Cc1cocc1N: 141
- C=CCc1cnco1: 119
- C=Cc1ccc(N)o1: 109
- C=C(C)c1cnco1: 91
- Nc1ccc(O)cc1: 8
- Nc1ccccc1O: 0

## C17H19ClN2O3 (±1.4 kJ/mol)

- O=C(CCc1ncc(Cl)o1)[C@H]1C[C@@H](NO)CCc2ccccc21: 0
- O=C(CCc1ncc(Cl)o1)[C@H]1C[C@H](NO)CCc2ccccc21: 0

## C12H16N2O3 (±3 kJ/mol)

- COc1ccc(CNC(=O)[C@H](N)C(C)=O)cc1: 95
- COC(=O)[C@H](N)C(=O)NCc1ccc(C)cc1: 37
- COC(=O)[C@H](N)C(=O)NCCc1ccccc1: 34
- CC(=O)O[C@H](N)C(=O)NCCc1ccccc1: 0